**Acidities (calculated, gas phase, 298.15 K, machine-learned potential, ±0.02 eV)**

CC(C)C(O)C(=O)OCC(F)(F)F

ion formed                   atom  deprotonation enthalpy (eV)
CC(C)[C-](O)C(=O)OCC(F)(F)F  C     15.636
CC(C)C([O-])C(=O)OCC(F)(F)F  O     15.666

CC(C)C(O)C(=O)OCC(N)=O

ion formed                  atom  deprotonation enthalpy (eV)
CC(C)C([O-])C(=O)OCC(N)=O   O     15.025
CC(C)C(O)C(=O)OCC([NH-])=O  N     15.083
CC(C)[C-](O)C(=O)OCC(N)=O   C     15.386
CC(C)C(O)C(=O)O[CH-]C(N)=O  C     15.753

CC(C)C(O)C(=O)OCC1CC1

ion formed                atom  deprotonation enthalpy (eV)
CC(C)C([O-])C(=O)OCC1CC1  O     15.936
CC(C)[C-](O)C(=O)OCC1CC1  C     16.090

CC(C)C(O)C(=O)OCCO

ion formed             atom  deprotonation enthalpy (eV)
CC(C)[C-](O)C(=O)OCCO  C     15.598
CC(C)C(O)C(=O)OCC[O-]  O     15.709
CC(C)C([O-])C(=O)OCCO  O     15.767

CC(C)C(O)C(=O)OCF

ion formed            atom  deprotonation enthalpy (eV)
CC(C)[C-](O)C(=O)OCF  C     15.665
CC(C)C([O-])C(=O)OCF  O     15.800

CC(C)C(O)C(=O)OCN(C)C

ion formed                atom  deprotonation enthalpy (eV)
CC(C)C([O-])C(=O)OCN(C)C  O     15.810
CC(C)[C-](O)C(=O)OCN(C)C  C     15.954

CC(C)C(O)C(=O)OCO

ion formed            atom  deprotonation enthalpy (eV)
CC(C)[C-](O)C(=O)OCO  C     15.651
CC(C)C([O-])C(=O)OCO  O     15.835

CC(C)C(O)C(=O)OCc1ccccc1

ion formed                   atom  deprotonation enthalpy (eV)
CC(C)C([O-])C(=O)OCc1ccccc1  O     15.787
CC(C)[C-](O)C(=O)OCc1ccccc1  C     15.906

CC(C)COC(=O)C(C)O

ion formed            atom  deprotonation enthalpy (eV)
CC(C)COC(=O)C(C)[O-]  O     15.928
C[C-](O)C(=O)OCC(C)C  C     16.029

CC(C)COC(=O)C(O)Br

ion formed             atom  deprotonation enthalpy (eV)
CC(C)COC(=O)[C-](O)Br  C     15.874

CC(C)COC(=O)C(O)C#N

ion formed              atom  deprotonation enthalpy (eV)
CC(C)COC(=O)[C-](O)C#N  C     14.768
CC(C)COC(=O)C([O-])C#N  O     15.145

CC(C)COC(=O)C(O)C(F)(F)F

ion formed                   atom  deprotonation enthalpy (eV)
CC(C)COC(=O)C([O-])C(F)(F)F  O     15.308
CC(C)COC(=O)[C-](O)C(F)(F)F  C     15.384